Conformers of OCCn1nnnc1[C@@H](O)CC[C@]1(NO)CS1 (calculated, gas phase, atoms numbered as in the SMILES, hydrogens last, ±0.4 kJ/mol):

conformer	shape	energy above the lowest (kJ/mol)
1	H18-O1-C2-C3 -168°; O1-C2-C3-N4 67°; C2-C3-N4-N5 81°; N7-C8-C9-O10 -92°; C8-C9-O10-H24 -56°; hydrogen bond O10-H···O1 1.94 Å; hydrogen bond N14-H···N7 2.17 Å	0.00
2	H18-O1-C2-C3 -175°; O1-C2-C3-N4 -147°; C2-C3-N4-N5 -103°; N7-C8-C9-O10 150°; C8-C9-O10-H24 127°; hydrogen bond O15-H···O1 1.92 Å	3.11
3	H18-O1-C2-C3 -64°; O1-C2-C3-N4 73°; C2-C3-N4-N5 -32°; N7-C8-C9-O10 -136°; C8-C9-O10-H24 85°; hydrogen bond O1-H···N5 2.14 Å; hydrogen bond O15-H···O10 2.07 Å	3.30
4	H18-O1-C2-C3 66°; O1-C2-C3-N4 -72°; C2-C3-N4-N5 27°; N7-C8-C9-O10 -2°; C8-C9-O10-H24 -10°; hydrogen bond O1-H···N5 2.14 Å; hydrogen bond O10-H···N7 2.11 Å	4.18
5	H18-O1-C2-C3 -59°; O1-C2-C3-N4 74°; C2-C3-N4-N5 -45°; N7-C8-C9-O10 142°; C8-C9-O10-H24 -171°; hydrogen bond O1-H···N5 2.14 Å; hydrogen bond N14-H···N7 2.17 Å	6.06